Relaxed molecules: computed positions (Å); atoms in the order of the SMILES, hydrogens last

# CC/C=C\C=C\Br

atom x y z
C1 -0.240 2.342 0.695
C2 0.395 1.417 -0.343
C3 1.063 0.244 0.301
C4 0.687 -1.043 0.235
C5 -0.459 -1.556 -0.496
C6 -0.748 -2.859 -0.513
Br7 -2.228 -3.558 -1.437
H8 -1.026 1.823 1.242
H9 0.502 2.679 1.418
H10 -0.673 3.222 0.222
H11 1.142 1.977 -0.909
H12 -0.359 1.092 -1.059
H13 1.934 0.476 0.906
H14 1.273 -1.778 0.774
H15 -1.098 -0.868 -1.033
H16 -0.164 -3.611 -0.005

Bonds of each atom but hydrogen, with their lengths:
C1: C2 1.528, H8 1.089, H9 1.089, H10 1.089
C2: C1 1.528, C3 1.496, H11 1.092, H12 1.089
C3: C2 1.496, C4 1.342, H13 1.086
C4: C3 1.342, C5 1.453, H14 1.084
C5: C4 1.453, C6 1.335, H15 1.082
C6: C5 1.335, Br7 1.880, H16 1.079
Br7: C6 1.880

# CP(C)/C=C\C=C/CO

atom x y z
C1 -2.003 0.576 -2.578
P2 -0.784 1.298 -1.405
C3 0.414 1.966 -2.630
C4 0.101 -0.234 -0.984
C5 0.332 -0.686 0.264
C6 -0.076 -0.003 1.482
C7 0.100 -0.455 2.736
C8 0.757 -1.732 3.148
O9 1.873 -1.490 3.999
H10 -2.530 1.381 -3.090
H11 -2.733 -0.013 -2.026
H12 -1.522 -0.061 -3.322
H13 1.304 2.320 -2.114
H14 0.704 1.213 -3.366
H15 -0.038 2.811 -3.148
H16 0.465 -0.834 -1.815
H17 0.864 -1.622 0.371
H18 -0.568 0.951 1.347
H19 -0.240 0.165 3.557
H20 1.051 -2.336 2.289
H21 0.067 -2.327 3.746
H22 2.462 -0.888 3.539

Bonds of each atom but hydrogen, with their lengths:
C1: P2 1.839, H10 1.090, H11 1.088, H12 1.091
P2: C1 1.839, C3 1.839, C4 1.819
C3: P2 1.839, H13 1.088, H14 1.092, H15 1.089
C4: P2 1.819, C5 1.347, H16 1.088
C5: C4 1.347, C6 1.455, H17 1.082
C6: C5 1.455, C7 1.345, H18 1.082
C7: C6 1.345, C8 1.494, H19 1.084
C8: C7 1.494, O9 1.424, H20 1.090, H21 1.090
O9: C8 1.424, H22 0.960

# O=C(OC[SiH3])OCc1ccc([N+](=O)[O-])cc1

atom x y z
O1 -0.760 -1.480 -1.417
C2 -1.365 -1.293 -0.394
O3 -1.621 -2.204 0.543
C4 -1.115 -3.522 0.243
Si5 -1.527 -4.628 1.711
O6 -1.902 -0.137 0.002
C7 -1.658 0.970 -0.887
C8 -0.317 1.591 -0.623
C9 0.783 1.276 -1.420
C10 2.024 1.843 -1.164
C11 2.140 2.726 -0.102
N12 3.449 3.334 0.170
O13 3.529 4.108 1.113
O14 4.378 3.029 -0.562
C15 1.068 3.057 0.712
C16 -0.164 2.481 0.441
H17 -1.570 -3.883 -0.679
H18 -0.040 -3.466 0.070
H19 -0.827 -4.141 2.911
H20 -2.981 -4.631 1.942
H21 -1.067 -5.989 1.378
H22 -1.737 0.629 -1.916
H23 -2.459 1.669 -0.665
H24 0.666 0.571 -2.230
H25 2.889 1.615 -1.766
H26 1.207 3.749 1.527
H27 -1.016 2.724 1.061

Bonds of each atom but hydrogen, with their lengths:
O1: C2 1.203
C2: O1 1.203, O3 1.332, O6 1.335
O3: C2 1.332, C4 1.443
C4: O3 1.443, Si5 1.884, H17 1.090, H18 1.090
Si5: C4 1.884, H19 1.472, H20 1.472, H21 1.475
O6: C2 1.335, C7 1.441
C7: O6 1.441, C8 1.501, H22 1.087, H23 1.086
C8: C7 1.501, C9 1.394, C16 1.396
C9: C8 1.394, C10 1.388, H24 1.080
C10: C9 1.388, C11 1.386, H25 1.078
C11: C10 1.386, N12 1.469, C15 1.386
N12: C11 1.469, O13 1.223, O14 1.221
O13: N12 1.223
O14: N12 1.221
C15: C11 1.386, C16 1.387, H26 1.078
C16: C8 1.396, C15 1.387, H27 1.081

# CC(=O)O/C=C\C=N\CC(=O)O

atom x y z
C1 -2.228 -1.090 3.251
C2 -0.763 -0.803 3.216
O3 0.013 -0.914 4.119
O4 -0.400 -0.374 1.961
C5 0.921 -0.065 1.769
C6 1.352 0.331 0.567
C7 0.493 0.457 -0.594
N8 0.967 0.823 -1.722
C9 0.049 0.919 -2.838
C10 0.690 0.381 -4.110
O11 0.061 0.156 -5.105
O12 2.015 0.206 -4.037
H13 -2.782 -0.189 2.997
H14 -2.504 -1.435 4.241
H15 -2.468 -1.847 2.507
H16 1.551 -0.166 2.639
H17 2.397 0.570 0.448
H18 -0.568 0.230 -0.468
H19 -0.165 1.973 -3.031
H20 -0.900 0.402 -2.682
H21 2.273 0.435 -3.127

Bonds of each atom but hydrogen, with their lengths:
C1: C2 1.493, H13 1.088, H14 1.084, H15 1.088
C2: C1 1.493, O3 1.196, O4 1.375
O3: C2 1.196
O4: C2 1.375, C5 1.370
C5: O4 1.370, C6 1.337, H16 1.079
C6: C5 1.337, C7 1.450, H17 1.079
C7: C6 1.450, N8 1.277, H18 1.092
N8: C7 1.277, C9 1.448
C9: N8 1.448, C10 1.523, H19 1.093, H20 1.092
C10: C9 1.523, O11 1.198, O12 1.338
O11: C10 1.198
O12: C10 1.338, H21 0.973

# COC[C@@H](CC(C)C)OC(C)=O

atom x y z
C1 -2.605 -2.263 -0.691
O2 -2.467 -1.027 -1.367
C3 -1.136 -0.724 -1.703
C4 -0.294 -0.278 -0.520
C5 1.117 0.079 -0.942
C6 2.003 0.611 0.182
C7 3.374 0.974 -0.375
C8 2.138 -0.388 1.326
O9 -0.908 0.904 0.028
C10 -1.632 0.759 1.153
C11 -2.303 2.049 1.513
O12 -1.711 -0.265 1.783
H13 -2.172 -2.227 0.310
H14 -3.670 -2.458 -0.608
H15 -2.136 -3.069 -1.264
H16 -1.182 0.089 -2.428
H17 -0.650 -1.587 -2.175
H18 -0.287 -1.044 0.253
H19 1.067 0.821 -1.745
H20 1.578 -0.820 -1.366
H21 1.538 1.520 0.570
H22 3.877 0.086 -0.765
H23 4.009 1.404 0.399
H24 3.293 1.697 -1.187
H25 2.537 -1.337 0.959
H26 2.826 -0.011 2.082
H27 1.185 -0.587 1.814
H28 -2.856 1.922 2.437
H29 -1.558 2.834 1.624
H30 -2.975 2.341 0.709

Bonds of each atom but hydrogen, with their lengths:
C1: O2 1.416, H13 1.091, H14 1.086, H15 1.094
O2: C1 1.416, C3 1.406
C3: O2 1.406, C4 1.519, H16 1.090, H17 1.097
C4: C3 1.519, C5 1.515, O9 1.440, H18 1.088
C5: C4 1.515, C6 1.527, H19 1.094, H20 1.096
C6: C5 1.527, C7 1.524, C8 1.525, H21 1.092
C7: C6 1.524, H22 1.093, H23 1.090, H24 1.090
C8: C6 1.525, H25 1.093, H26 1.089, H27 1.089
O9: C4 1.440, C10 1.346
C10: O9 1.346, C11 1.498, O12 1.205
C11: C10 1.498, H28 1.084, H29 1.088, H30 1.088
O12: C10 1.205

# O=CC[C@@H](O)[C@H](O)CF

atom x y z
O1 -2.760 -1.223 -0.561
C2 -2.186 -1.275 0.504
C3 -0.888 -0.581 0.797
C4 -0.298 0.097 -0.426
O5 -1.193 1.072 -0.943
C6 0.987 0.857 -0.141
O7 1.391 1.553 -1.301
C8 2.164 -0.030 0.204
F9 2.013 -0.565 1.478
H10 -2.617 -1.860 1.333
H11 -1.076 0.153 1.588
H12 -0.199 -1.313 1.224
H13 -0.089 -0.654 -1.197
H14 -1.972 0.594 -1.247
H15 0.808 1.552 0.688
H16 0.587 1.911 -1.689
H17 2.254 -0.853 -0.502
H18 3.075 0.564 0.190

Bonds of each atom but hydrogen, with their lengths:
O1: C2 1.211
C2: O1 1.211, C3 1.501, H10 1.102
C3: C2 1.501, C4 1.518, H11 1.095, H12 1.092
C4: C3 1.518, O5 1.421, C6 1.520, H13 1.096
O5: C4 1.421, H14 0.963
C6: C4 1.520, O7 1.412, C8 1.514, H15 1.096
O7: C6 1.412, H16 0.962
C8: C6 1.514, F9 1.390, H17 1.088, H18 1.088
F9: C8 1.390